Bond strengths of CC(O)C(O)P(C)C, calculated (isolated molecules, 298.15 K, machine-learned potential, ±0.02 eV)

| bond | radicals formed | bond dissociation enthalpy (eV) |
| --- | --- | --- |
| C-P | CC(O)[CH]O + C[P]C | 2.976 |
| C-P | C[P]C(O)C(C)O + methyl radical, [CH3] | 3.261 |
| C-C | C[CH]O + CP(C)[CH]O | 3.503 |
| C-C | methyl radical, [CH3] + CP(C)C(O)[CH]O | 3.738 |
| C-H | CC(O)[C](O)P(C)C + hydrogen atom, [H] | 3.916 |
| C-O | CC(O)[CH]P(C)C + hydroxyl radical, [OH] | 3.974 |
| C-H | C[C](O)C(O)P(C)C + hydrogen atom, [H] | 4.059 |
| C-O | C[CH]C(O)P(C)C + hydroxyl radical, [OH] | 4.159 |
| O-H | CC(O)C([O])P(C)C + hydrogen atom, [H] | 4.196 |
| C-H | [CH2]P(C)C(O)C(C)O + hydrogen atom, [H] | 4.334 |
| C-H | [CH2]C(O)C(O)P(C)C + hydrogen atom, [H] | 4.441 |
| O-H | CC([O])C(O)P(C)C + hydrogen atom, [H] | 4.600 |